Geometry, computed (gas phase, Å, at the energy minimum):

38
C11H18BN5O2S
C 1.2885 -0.0609 -0.6655
H -1.1516 -0.8198 -1.8437
N -0.4625 3.4847 1.0204
C 0.7288 1.0037 0.2648
H -1.2271 1.7345 1.9674
S 0.0257 -6.2762 1.2502
H 1.4664 4.1717 1.4061
B -0.9080 2.0194 -1.5225
H 1.0086 2.7587 2.3689
C -0.5842 -4.7744 1.7752
C -0.7454 1.3075 -0.0848
H -1.5784 -0.2093 0.9702
C 0.3901 -4.3312 -0.1146
H 1.6150 2.7700 -0.6208
N -1.5537 0.0792 -0.0045
N 0.9118 -2.3077 -1.4976
C -1.2676 2.2581 0.9983
C 0.9356 3.2209 1.3744
H -0.8641 4.1428 1.6742
N -0.3158 -3.8072 0.9387
H 2.3330 -0.2709 -0.4221
H -1.2007 1.8531 -3.4120
C 0.8616 -3.5607 -1.2890
H 1.2261 -4.2130 -2.0778
O -0.8306 3.3680 -1.6522
H -1.1359 -4.6372 2.6921
O -1.1195 1.2769 -2.6478
H -1.6089 -1.9236 -0.5438
H 1.2547 0.2708 -1.7062
C 0.4606 -1.3336 -0.5209
C -1.0239 -1.0368 -0.7862
H -0.6758 3.7632 -0.7688
H 0.5575 -1.7044 0.5029
C 1.5581 2.2787 0.3535
N 0.6550 -5.6273 -0.1149
H -2.3068 2.5224 0.8020
H 2.5787 2.0380 0.6578
H 0.7045 0.5717 1.2785
SMILES: OB(O)[C@]12CNCC[C@@H]1C[C@H](/N=C\c1ncsn1)CN2

42
C14H20N4O3S
C 0.7864 -0.3958 1.0830
C 0.8072 -2.8587 0.6276
H 1.8998 -1.2179 -1.3049
H 0.3741 -0.6121 2.0805
H -0.7628 -1.5084 0.1459
S -2.0094 3.7327 -0.2711
H 1.9289 -3.7889 -1.5162
H -1.6293 0.8970 -0.4594
C -0.5195 3.6272 -1.2768
H 0.8323 -2.3757 -3.1579
N 1.9240 3.1773 3.1471
N 1.7689 2.1796 2.2768
H -2.5620 2.5083 1.6163
H 0.4234 -3.0707 1.6244
C 0.8335 -3.7701 -1.5338
H 1.9003 -2.8784 0.6619
C -0.4603 2.9168 1.8612
H 0.3729 3.8459 -0.6928
O -1.5783 -1.4602 -3.1119
C 0.6044 2.0564 1.6516
H -1.5568 -3.8592 -1.0932
H 0.4106 -0.3708 -1.7322
H -1.7170 0.3733 1.2196
H -0.6254 4.3862 -2.0479
N -1.9192 -3.3091 -1.8546
O 2.1993 -0.4130 1.1287
C -1.6436 2.5216 1.0304
H 2.4859 0.3454 1.6566
H -0.9447 4.7109 2.9834
C 0.2759 0.9807 0.6553
C -1.1307 -2.3616 -2.4241
N 0.9638 4.0487 3.3707
C 0.8108 -1.2890 -1.3019
C -1.2590 1.0995 0.5436
H 0.4814 -4.6393 -2.0861
C 0.3700 -2.4697 -2.1738
H 0.7630 1.2330 -0.2897
C -0.2205 3.9450 2.7417
C 0.3321 -1.4967 0.1336
H -2.9117 -3.1844 -1.9465
H -0.4351 2.6540 -1.7552
O 0.3364 -3.9100 -0.2100
SMILES: CS[C@H]1C[C@H]([C@H](O)[C@@H]2COC[C@@H](C(N)=O)C2)c2nnncc21

42
C14H20N4O3S
N -1.1080 1.2171 2.1901
H -2.9515 1.3161 -1.4998
C 1.4572 -1.2164 1.2674
H 0.6271 -1.0688 -1.2017
H 1.6586 -0.9900 4.2485
N 1.0363 2.6155 -1.9682
H 2.5743 -2.4626 4.6029
H -2.2387 -1.6860 -0.4470
N -0.4325 2.3046 2.5577
H 1.2385 -0.1896 -3.4261
H 0.1511 -2.5789 0.1390
H 2.6691 1.3673 2.1815
C -0.4229 0.1417 1.8127
H -1.7656 -1.5170 1.9762
H 0.1202 -2.8179 1.8670
H 1.9765 -1.0498 0.3212
C 1.5938 1.2551 2.1682
O -3.1002 -0.1236 0.4803
C 0.1580 -2.0552 1.0917
O -1.5275 1.6403 -2.8923
H -0.7328 0.9553 -0.4989
H -2.8397 0.5811 1.0900
H -2.6834 -0.0496 -2.5957
C -1.2051 0.1172 -1.0223
S 2.7288 -1.9703 2.3122
N 0.8857 2.3318 2.5499
C -0.1398 -0.6261 -1.8274
O 2.3189 0.8758 -1.2987
C 0.9577 0.0988 1.7790
C 0.5340 0.3521 -2.7922
H -0.9889 0.2231 -4.2928
C -2.1901 0.7377 -2.0103
C -1.0547 -1.1039 1.2599
H -0.1099 1.7603 -4.3208
H -0.6146 -1.4321 -2.3956
H 0.1048 2.8697 -2.2549
C 1.3804 1.3057 -1.9528
C -1.9142 -0.7527 0.0213
H 1.5195 3.2144 -1.3208
C -0.5292 0.9974 -3.6673
C 1.8849 -1.9966 3.9031
H 0.9740 -2.5908 3.8659
SMILES: CS[C@H]1C[C@H]([C@@H](O)[C@@H]2COC[C@@H](C(N)=O)C2)c2nnncc21

42
C14H20N4O3S
N -0.8581 3.0798 -3.9086
O 3.4948 -1.0737 1.3469
O 1.4968 0.3165 -1.9870
H 0.0901 0.6761 1.8403
H -3.7522 1.5896 -3.7944
H 2.3459 -2.7368 1.9195
C -1.2944 -0.0469 -0.6189
H -0.8655 -0.8499 -1.2219
H 3.5808 -1.2974 3.3491
H 1.4972 0.0610 3.7988
C 1.5597 0.0356 0.3581
C -0.3951 1.2004 -0.7417
H -3.1912 -2.2068 0.0568
C -2.2025 1.3549 -2.2947
H 0.8968 -3.6098 2.2969
H 1.6232 1.9125 -0.6845
C 1.1142 0.9455 -0.7737
H -1.4051 -0.3963 0.4060
N -2.0789 2.7168 -4.2194
C 1.6824 -0.3792 2.8173
H 3.5825 0.7797 0.4426
N 1.4741 -2.7967 2.4204
C -2.7655 1.8550 -3.4408
H -3.2667 0.8779 -0.5136
C -2.6410 0.3671 -1.2524
H 3.3753 -0.6273 -0.6200
C 3.1805 -0.5769 2.6384
H 1.4160 0.9718 -2.6872
S -3.6183 -0.9665 -1.9734
O -0.3457 -1.6133 3.0595
C -0.9226 1.8112 -2.0104
C -4.0706 -1.8238 -0.4551
N -0.2535 2.6375 -2.7971
H -4.7046 -2.6579 -0.7443
C 1.1685 0.5716 1.7329
C 0.8398 -1.6513 2.7760
H -0.6137 1.8948 0.0767
H 1.0830 -0.9375 0.2009
C 3.0682 -0.1834 0.3211
H 1.6183 1.5588 1.8789
H 3.6868 0.3826 2.7963
H -4.6299 -1.1651 0.2060
SMILES: CS[C@H]1C[C@@H]([C@H](O)[C@H]2COC[C@H](C(N)=O)C2)c2nnncc21

20
C7H8N2O2S
O 3.6329 0.3504 -0.4156
H 3.8010 0.8791 2.3457
H -2.8016 -0.8688 -2.4334
H -3.6498 -1.0232 0.5117
H -4.6599 -1.4022 -0.9833
C 2.8171 0.5247 2.0455
H 2.7634 -0.5575 2.0940
C -1.3531 -0.3911 -0.8942
C -3.7128 -1.0980 -0.5652
N 0.3296 -0.2083 0.7985
C -0.4762 0.2783 -1.7510
O 2.6006 2.4777 0.3440
C -0.8712 -0.6267 0.3917
H -1.4560 -1.1797 1.1151
H -0.7585 0.4820 -2.7771
C -2.6770 -0.8133 -1.3583
S 2.6636 1.0488 0.3706
H 2.0392 0.9860 2.6440
C 1.0437 0.4387 -0.1119
N 0.7251 0.7029 -1.3706
SMILES: C=Cc1cnc(S(C)(=O)=O)nc1

12
C3H4O5
O -0.3926 -1.0898 -0.4458
H 1.0162 -0.4448 -1.7257
O -2.0037 -1.7790 0.8185
C -1.3991 -0.6937 0.3374
H -0.2366 0.7632 -1.3678
C 0.3866 -0.0228 -0.9476
O 1.9520 1.6103 -0.3551
O -1.7171 0.4434 0.5524
O 1.3508 0.1613 1.2577
C 1.2626 0.5652 0.1348
H -2.7200 -1.4587 1.3762
H 2.5009 1.9455 0.3648
SMILES: O=C(O)COC(=O)O